Distorted molecules: calculated positions (Å), relaxed positions (Å), forces (eV/Å, ±0.009) and work on the way back, half of force times distance (eV); atoms in the order of the SMILES, hydrogens last

# O=Cc1ccc(O[N+](=O)[O-])o1

atom x y z x0 y0 z0 Fx Fy Fz work
O1 -2.863 -2.000 -1.009 -2.864 -1.982 -1.032 0.467 1.084 0.368 0.005
C2 -2.426 -0.927 -0.606 -2.435 -0.932 -0.611 -0.857 -0.688 -0.129 0.006
C3 -0.997 -0.615 -0.579 -1.010 -0.621 -0.579 0.247 -0.849 -0.381 0.001
C4 0.148 -1.304 -0.931 0.098 -1.322 -0.962 -1.415 -2.249 -0.914 0.070
C5 1.262 -0.518 -0.656 1.214 -0.495 -0.672 -2.267 2.009 0.864 0.071
C6 0.694 0.658 -0.143 0.690 0.649 -0.147 0.035 -2.093 -0.550 0.010
O7 1.251 1.755 0.278 1.270 1.782 0.258 0.577 1.802 -0.260 0.032
N8 1.453 1.830 1.776 1.441 1.807 1.780 -0.668 -2.120 0.863 0.030
O9 1.918 2.869 2.107 1.900 2.839 2.136 -0.265 -0.606 0.072 0.013
O10 1.109 0.798 2.348 1.097 0.822 2.351 0.790 2.234 -0.515 0.021
O11 -0.662 0.580 -0.107 -0.656 0.598 -0.078 0.802 1.377 0.661 0.024
H12 -3.125 -0.125 -0.208 -3.095 -0.140 -0.222 0.768 -0.603 -0.358 0.019
H13 0.073 -2.325 -1.365 0.090 -2.307 -1.393 0.351 1.015 0.430 0.006
H14 2.272 -0.686 -0.824 2.258 -0.696 -0.827 1.435 -0.316 -0.153 -0.008

Sum of the work: 0.300 eV. Energy above the relaxed shape: 0.303 eV

# Nc1ccc(/C=C/C(=O)CCO)cc1

atom x y z x0 y0 z0 Fx Fy Fz work
N1 0.557 2.921 4.605 0.694 2.866 4.507 14.357 -3.296 -4.212 1.280
C2 0.508 2.172 3.447 0.523 2.161 3.323 1.218 -0.132 -1.314 0.091
C3 1.627 1.990 2.584 1.582 1.998 2.428 -1.433 -1.524 -3.809 0.323
C4 1.426 1.274 1.270 1.414 1.242 1.280 1.552 -0.245 1.246 0.001
C5 0.308 0.543 0.846 0.196 0.624 0.980 -3.553 5.014 9.482 1.037
C6 0.114 -0.230 -0.166 0.082 -0.165 -0.239 1.947 -4.295 -9.474 0.175
C7 -1.033 -0.843 -0.641 -1.001 -0.836 -0.669 1.956 0.731 0.546 0.026
C8 -1.067 -1.572 -1.862 -1.044 -1.607 -1.918 2.111 -2.511 -2.915 0.150
O9 -2.016 -2.210 -2.315 -2.082 -2.165 -2.246 -0.267 0.857 1.150 0.068
C10 0.310 -1.729 -2.780 0.190 -1.702 -2.792 -8.368 4.836 -2.972 0.585
C11 0.044 -2.643 -3.907 -0.020 -2.637 -3.970 2.311 5.535 -5.652 0.121
O12 -1.022 -2.018 -4.844 -1.018 -2.170 -4.853 3.464 -0.507 0.503 0.043
C13 -0.880 0.691 1.729 -0.861 0.797 1.884 16.474 9.795 5.435 1.097
C14 -0.655 1.558 3.064 -0.702 1.548 3.032 -4.153 -2.919 -2.730 0.156
H15 -0.146 3.310 4.876 -0.150 3.242 4.906 -10.098 5.595 3.761 -0.114
H16 1.490 3.594 4.560 1.443 3.536 4.503 -3.589 -2.218 0.549 0.133
H17 2.577 2.487 2.646 2.538 2.461 2.637 0.145 0.142 0.526 -0.007
H18 2.224 1.039 0.512 2.246 1.127 0.597 0.047 1.044 1.304 0.102
H19 1.144 -0.256 -0.903 0.981 -0.195 -0.846 -2.956 -0.279 1.769 0.283
H20 -1.926 -0.864 -0.088 -1.929 -0.842 -0.112 -1.029 0.170 0.672 -0.005
H21 0.395 -0.609 -3.097 0.437 -0.701 -3.155 0.180 -2.000 -0.166 0.101
H22 1.040 -1.884 -2.222 1.033 -2.042 -2.186 6.585 -1.919 4.770 0.214
H23 -0.302 -3.540 -3.734 -0.263 -3.637 -3.603 -1.423 -4.614 1.468 0.292
H24 0.995 -2.704 -4.665 0.899 -2.705 -4.549 -2.159 0.003 2.062 0.223
H25 -1.790 -2.262 -4.391 -1.838 -2.199 -4.348 -1.929 -0.304 0.950 0.057
H26 -1.653 0.310 1.675 -1.820 0.340 1.690 -13.163 -6.527 -1.338 0.991
H27 -1.581 1.695 3.777 -1.529 1.663 3.721 1.777 -0.431 -1.611 0.098

Sum of the work: 7.523 eV. Energy above the relaxed shape: 7.426 eV

# COC/C=C/[C@H]1C[C@H]1C(C)(C)C

atom x y z x0 y0 z0 Fx Fy Fz work
C1 2.633 -1.734 -1.618 2.633 -1.734 -1.618 -1.930 -0.303 -2.279 0.000
O2 3.446 -0.641 -1.978 3.446 -0.641 -1.978 -0.342 -0.352 -0.022 0.000
C3 2.690 0.536 -2.216 2.690 0.536 -2.216 -0.006 0.092 0.014 0.000
C4 2.066 1.090 -0.975 2.066 1.090 -0.975 0.020 0.000 0.017 0.000
C5 0.746 1.187 -0.800 0.746 1.187 -0.800 -0.029 0.011 0.004 0.000
C6 0.106 1.763 0.398 0.106 1.763 0.398 0.015 -0.004 -0.017 0.000
C7 -1.343 2.198 0.341 -1.343 2.198 0.341 0.010 -0.039 -0.017 0.000
C8 -0.952 1.056 1.227 -0.952 1.056 1.227 -0.015 0.028 -0.016 0.000
C9 -1.439 -0.378 1.092 -1.439 -0.378 1.092 0.007 -0.025 -0.010 0.000
C10 -0.415 -1.289 1.769 -0.415 -1.289 1.769 -0.011 -0.009 0.023 0.000
C11 -1.653 -0.857 -0.343 -1.653 -0.857 -0.343 0.025 -0.007 0.006 0.000
C12 -2.775 -0.472 1.833 -2.775 -0.472 1.833 0.010 -0.007 0.030 0.000
H13 3.283 -2.599 -1.527 3.283 -2.599 -1.527 -0.106 -0.031 -0.171 0.000
H14 2.122 -1.565 -0.666 2.122 -1.565 -0.666 -0.174 0.006 -0.186 0.000
H15 1.727 -1.969 -2.540 1.878 -1.930 -2.387 2.529 0.642 2.632 0.405
H16 3.399 1.246 -2.642 3.399 1.246 -2.642 0.008 -0.006 0.004 0.000
H17 1.912 0.335 -2.962 1.912 0.335 -2.962 0.017 -0.042 0.002 0.000
H18 2.744 1.409 -0.189 2.744 1.409 -0.189 -0.005 -0.001 -0.004 0.000
H19 0.097 0.859 -1.604 0.097 0.859 -1.604 -0.004 -0.007 0.000 0.000
H20 0.768 2.389 0.982 0.768 2.389 0.982 0.003 0.000 0.007 0.000
H21 -1.860 1.963 -0.579 -1.860 1.963 -0.579 0.003 0.000 0.007 0.000
H22 -1.622 3.138 0.789 -1.622 3.138 0.789 -0.004 0.024 0.013 0.000
H23 -0.877 1.332 2.273 -0.877 1.332 2.273 0.000 0.003 0.013 0.000
H24 -0.277 -1.008 2.815 -0.277 -1.008 2.815 0.000 -0.004 -0.016 0.000
H25 0.551 -1.217 1.269 0.551 -1.217 1.269 0.001 -0.001 0.000 0.000
H26 -0.743 -2.330 1.740 -0.743 -2.330 1.740 0.006 0.018 -0.005 0.000
H27 -0.711 -0.972 -0.875 -0.711 -0.972 -0.875 -0.009 -0.004 0.000 0.000
H28 -2.140 -1.833 -0.322 -2.140 -1.833 -0.322 0.000 0.000 -0.002 0.000
H29 -2.296 -0.182 -0.907 -2.296 -0.182 -0.907 -0.011 0.010 -0.008 0.000
H30 -3.527 0.155 1.354 -3.527 0.155 1.354 -0.003 0.009 -0.002 0.000
H31 -3.138 -1.501 1.838 -3.138 -1.501 1.838 -0.003 0.003 -0.002 0.000
H32 -2.670 -0.145 2.869 -2.670 -0.145 2.869 -0.002 -0.004 -0.017 0.000

Sum of the work: 0.405 eV. Energy above the relaxed shape: 0.500 eV

# O=[N+]([O-])Cc1cccs1

atom x y z x0 y0 z0 Fx Fy Fz work
O1 -2.691 -0.895 -0.734 -2.722 -0.907 -0.682 -2.443 -1.345 0.708 0.064
N2 -2.039 -0.182 -1.407 -1.989 -0.147 -1.292 4.260 3.237 0.394 0.186
O3 -2.263 0.987 -1.799 -2.311 0.927 -1.771 -0.635 -1.775 0.058 0.069
C4 -0.468 -0.547 -1.427 -0.544 -0.553 -1.434 -1.782 -1.172 0.489 0.070
C5 0.268 -0.032 -0.188 0.243 -0.036 -0.284 -3.193 2.896 -8.645 0.449
C6 0.592 -0.663 0.834 0.554 -0.708 0.866 0.504 -6.034 6.857 0.236
C7 1.300 0.108 1.757 1.281 0.093 1.785 1.498 -0.140 3.818 0.040
C8 1.534 1.373 1.294 1.500 1.355 1.310 0.694 0.637 1.328 -0.007
S9 0.824 1.571 -0.212 0.828 1.578 -0.244 0.020 0.968 -0.934 0.018
H10 -0.219 -0.108 -2.361 -0.219 -0.144 -2.386 0.870 0.317 -0.550 0.001
H11 -0.528 -1.665 -1.490 -0.540 -1.637 -1.449 0.492 1.051 0.192 0.016
H12 0.221 -1.699 1.106 0.268 -1.734 1.041 0.680 1.310 -0.638 0.014
H13 1.586 -0.262 2.849 1.627 -0.250 2.748 -0.517 0.873 -2.684 0.130
H14 2.047 2.217 1.792 2.023 2.164 1.791 -0.447 -0.822 -0.392 0.027

Sum of the work: 1.314 eV. Energy above the relaxed shape: 1.294 eV